Computed conformers (isolated molecules, atoms numbered as in the SMILES, hydrogens last, machine-learned potential, ±0.4 kJ/mol)

**N#CC/C=C/C(=O)CN**

conformer  shape                                                                   relative energy (kJ/mol)
1          C2-C3-C4-C5 0°; C4-C5-C6-O7 0°; C5-C6-C8-N9 -180°; C6-C8-N9-H16 58°     0.0
2          C2-C3-C4-C5 -1°; C4-C5-C6-O7 -1°; C5-C6-C8-N9 -170°; C6-C8-N9-H16 -26°  2.5
3          C2-C3-C4-C5 0°; C4-C5-C6-O7 -179°; C5-C6-C8-N9 180°; C6-C8-N9-H16 58°   5.0
4          C2-C3-C4-C5 -124°; C4-C5-C6-O7 5°; C5-C6-C8-N9 179°; C6-C8-N9-H16 -57°  6.6
5          C2-C3-C4-C5 -2°; C4-C5-C6-O7 -1°; C5-C6-C8-N9 -47°; C6-C8-N9-H16 -77°   7.9

**NC(=O)CC(=O)/C=C\CBr**

conformer  shape                                                                                                                         relative energy (kJ/mol)
1          H11-N1-C2-O3 -166°; N1-C2-C4-C5 -46°; C2-C4-C5-O6 47°; C4-C5-C7-C8 -158°; C7-C8-C9-Br10 129°; hydrogen bond N1-H···O6 2.04 Å  0.0
2          H11-N1-C2-O3 -165°; N1-C2-C4-C5 -40°; C2-C4-C5-O6 32°; C4-C5-C7-C8 -159°; C7-C8-C9-Br10 121°; hydrogen bond N1-H···O6 2.00 Å  0.0
3          H11-N1-C2-O3 7°; N1-C2-C4-C5 24°; C2-C4-C5-O6 -12°; C4-C5-C7-C8 165°; C7-C8-C9-Br10 -120°; hydrogen bond N1-H···O6 1.96 Å     0.3
4          H11-N1-C2-O3 7°; N1-C2-C4-C5 27°; C2-C4-C5-O6 -22°; C4-C5-C7-C8 -164°; C7-C8-C9-Br10 124°; hydrogen bond N1-H···O6 1.96 Å     0.3

**NC(=O)CC(=O)/C=C/CC(F)(F)F**

conformer  shape                                                                                                                      relative energy (kJ/mol)
1          H14-N1-C2-O3 -169°; N1-C2-C4-C5 -68°; C2-C4-C5-O6 92°; C4-C5-C7-C8 9°; C7-C8-C9-C10 121°                                   0.0
2          H14-N1-C2-O3 8°; N1-C2-C4-C5 63°; C2-C4-C5-O6 -92°; C4-C5-C7-C8 -11°; C7-C8-C9-C10 121°                                    1.6
3          H14-N1-C2-O3 -167°; N1-C2-C4-C5 -25°; C2-C4-C5-O6 14°; C4-C5-C7-C8 -3°; C7-C8-C9-C10 118°; hydrogen bond N1-H···O6 1.95 Å  2.7
4          H14-N1-C2-O3 9°; N1-C2-C4-C5 36°; C2-C4-C5-O6 -29°; C4-C5-C7-C8 178°; C7-C8-C9-C10 125°; hydrogen bond N1-H···O6 1.99 Å    3.0

**NC(=O)CC(=O)/C=C/CC=O**

conformer  shape                                                                                                                        relative energy (kJ/mol)
1          H12-N1-C2-O3 -168°; N1-C2-C4-C5 -66°; C2-C4-C5-O6 91°; C4-C5-C7-C8 8°; C7-C8-C9-C10 125°                                     0.0
2          H12-N1-C2-O3 -167°; N1-C2-C4-C5 -27°; C2-C4-C5-O6 18°; C4-C5-C7-C8 -2°; C7-C8-C9-C10 127°; hydrogen bond N1-H···O6 1.95 Å    1.9
3          H12-N1-C2-O3 175°; N1-C2-C4-C5 8°; C2-C4-C5-O6 -3°; C4-C5-C7-C8 175°; C7-C8-C9-C10 126°; hydrogen bond N1-H···O6 1.93 Å      4.2
4          H12-N1-C2-O3 167°; N1-C2-C4-C5 26°; C2-C4-C5-O6 -19°; C4-C5-C7-C8 -177°; C7-C8-C9-C10 -126°; hydrogen bond N1-H···O6 1.95 Å  4.2
5          H12-N1-C2-O3 -166°; N1-C2-C4-C5 -30°; C2-C4-C5-O6 22°; C4-C5-C7-C8 -179°; C7-C8-C9-C10 121°; hydrogen bond N1-H···O6 1.96 Å  5.6

**NC(=O)CC(=O)/C=C\CC=O**

conformer  shape                                                                                                                         relative energy (kJ/mol)
1          H12-N1-C2-O3 171°; N1-C2-C4-C5 29°; C2-C4-C5-O6 -116°; C4-C5-C7-C8 -162°; C7-C8-C9-C10 63°; hydrogen bond N1-H···O11 2.06 Å   0.0
2          H12-N1-C2-O3 -9°; N1-C2-C4-C5 -46°; C2-C4-C5-O6 49°; C4-C5-C7-C8 -159°; C7-C8-C9-C10 -86°; hydrogen bond N1-H···O6 2.05 Å     4.1
3          H12-N1-C2-O3 -165°; N1-C2-C4-C5 -37°; C2-C4-C5-O6 29°; C4-C5-C7-C8 -176°; C7-C8-C9-C10 71°; hydrogen bond N1-H···O6 1.98 Å    4.2
4          H12-N1-C2-O3 -165°; N1-C2-C4-C5 -37°; C2-C4-C5-O6 30°; C4-C5-C7-C8 162°; C7-C8-C9-C10 86°; hydrogen bond N1-H···O6 1.99 Å     4.4
5          H12-N1-C2-O3 -165°; N1-C2-C4-C5 -71°; C2-C4-C5-O6 -17°; C4-C5-C7-C8 -142°; C7-C8-C9-C10 58°; hydrogen bond N1-H···O11 2.18 Å  6.9

**NC(=O)CC(=O)/C=C/C[N+](=O)[O-]**

conformer  shape                                                                                                                       relative energy (kJ/mol)
1          H13-N1-C2-O3 7°; N1-C2-C4-C5 72°; C2-C4-C5-O6 -93°; C4-C5-C7-C8 -8°; C7-C8-C9-N10 -121°                                     0.0
2          H13-N1-C2-O3 -170°; N1-C2-C4-C5 -23°; C2-C4-C5-O6 17°; C4-C5-C7-C8 178°; C7-C8-C9-N10 125°; hydrogen bond N1-H···O6 1.96 Å  3.7